Computed positions (bohr), displacements from the relaxed shape (bohr), forces (hartree/bohr, ±0.00018) and work on the way back, half of force times distance (hartree), distorted molecules. Atoms in the order of the SMILES, hydrogens last

**CC(=O)O[C@@H](C[N+](=O)[O-])C(F)(F)F**

{"atoms": ["C", "C", "O", "O", "C", "C", "N", "O", "O", "C", "F", "F", "F", "H", "H", "H", "H", "H", "H"],
 "positions": [[-2.207, -4.663, -1.627], [-1.599, -1.867, -1.961], [-2.941, -0.432, -3.1], [0.507, -1.171, -0.79], [1.052, 1.468, -0.683], [-0.745, 2.811, 1.035], [-0.956, 1.489, 3.543], [0.147, 2.386, 5.292], [-2.437, -0.33, 3.623], [3.736, 1.643, -0.075], [4.36, 0.522, 2.152], [4.414, 4.029, 0.085], [5.323, 0.531, -1.79], [-2.64, -4.997, 0.284], [-0.486, -5.774, -2.033], [-3.628, -5.277, -2.848], [0.724, 2.156, -2.586], [-0.015, 4.669, 1.414], [-2.613, 2.884, 0.232]],
 "displacements": [[-0.066, 0.028, 0.034], [0.055, 0.068, 0.021], [-0.001, 0.003, 0.0], [-0.001, 0.079, -0.026], [0.044, 0.098, 0.046], [-0.004, -0.009, -0.01], [0.03, -0.064, -0.01], [-0.055, -0.046, -0.027], [-0.05, -0.049, -0.024], [-0.056, 0.033, -0.015], [0.01, -0.013, 0.016], [-0.011, -0.023, 0.013], [0.108, -0.009, 0.047], [0.024, 0.022, -0.019], [-0.052, -0.007, 0.017], [0.04, -0.01, 0.05], [-0.041, -0.025, 0.022], [0.008, -0.039, 0.03], [0.009, 0.033, -0.001]],
 "forces": [[0.0541, 0.0146, -0.0071], [-0.0293, -0.0214, -0.0086], [0.0018, 0.0094, -0.0026], [0.0195, -0.0052, 0.015], [-0.0371, -0.0311, -0.0313], [0.0063, 0.0021, 0.014], [-0.037, -0.0142, -0.0225], [0.018, 0.0079, 0.0242], [0.0151, 0.0118, -0.0017], [0.0671, -0.0214, 0.0186], [-0.0134, 0.0082, -0.0127], [0.0011, 0.0145, -0.0003], [-0.0266, 0.0103, 0.0072], [-0.0088, -0.0031, 0.0247], [-0.0065, 0.0055, 0.0024], [-0.0246, -0.0025, -0.0172], [0.0041, 0.0099, -0.0027], [-0.0004, 0.0077, 0.0033], [-0.0033, -0.0029, -0.0027]],
 "work": [[0.0017], [0.0016], [0.0], [0.0004], [0.0031], [0.0001], [0.0], [0.001], [0.0006], [0.0024], [0.0002], [0.0002], [0.0013], [0.0004], [-0.0002], [0.0009], [0.0002], [0.0001], [0.0001]]}

Sum of the work: 0.0141 hartree. Energy above the relaxed shape: 0.0141 hartree

**Cc1ccc([C@@H](O)/C=C/C(=O)C2CC2)cc1**

{"atoms": ["C", "C", "C", "C", "C", "C", "O", "C", "C", "C", "O", "C", "C", "C", "C", "C", "H", "H", "H", "H", "H", "H", "H", "H", "H", "H", "H", "H", "H", "H", "H", "H"],
 "positions": [[-5.698, -8.0, 3.101], [-3.481, -6.263, 2.619], [-1.523, -6.141, 4.313], [0.518, -4.473, 3.804], [0.615, -3.089, 1.598], [2.855, -1.415, 1.065], [4.155, -2.093, -1.188], [2.047, 1.303, 0.769], [2.466, 2.73, -1.314], [1.463, 5.374, -1.51], [0.331, 6.309, 0.417], [2.047, 6.749, -3.761], [2.538, 9.572, -3.483], [0.091, 8.674, -4.63], [-1.374, -3.287, -0.126], [-3.31, -4.888, 0.368], [-7.278, -6.883, 3.942], [-6.432, -8.816, 1.443], [-5.224, -9.376, 4.479], [-1.54, -7.125, 6.06], [2.048, -4.384, 5.166], [4.181, -1.412, 2.782], [4.269, -3.984, -1.102], [1.101, 2.155, 2.418], [3.419, 1.972, -2.944], [3.144, 5.724, -5.218], [2.488, 10.21, -1.562], [3.921, 10.45, -4.711], [-0.177, 8.924, -6.718], [-1.596, 8.802, -3.44], [-1.31, -2.176, -1.798], [-4.934, -4.938, -0.962]],
 "displacements": [[0.019, -0.046, -0.057], [0.002, 0.024, 0.005], [-0.026, -0.059, -0.014], [-0.026, 0.021, -0.035], [-0.023, -0.011, -0.03], [-0.014, -0.033, -0.004], [-0.009, 0.051, -0.031], [-0.005, 0.001, 0.008], [0.067, 0.044, 0.003], [-0.037, 0.032, -0.084], [-0.029, -0.015, 0.101], [-0.014, -0.012, 0.019], [0.011, 0.001, 0.02], [-0.018, -0.009, -0.016], [-0.028, -0.011, -0.028], [0.061, -0.023, -0.024], [-0.017, -0.025, -0.03], [-0.014, 0.022, 0.006], [0.002, 0.062, -0.016], [-0.001, 0.05, 0.007], [-0.029, -0.022, -0.023], [0.027, 0.057, 0.087], [-0.108, -0.041, -0.027], [0.006, 0.006, 0.055], [0.06, 0.071, -0.004], [0.051, -0.045, 0.014], [0.022, -0.061, 0.027], [-0.005, 0.055, 0.023], [0.002, 0.04, -0.095], [-0.044, 0.009, -0.003], [-0.023, 0.003, 0.024], [-0.037, 0.067, 0.001]],
 "forces": [[-0.0083, 0.042, 0.0191], [-0.0094, -0.0196, -0.0073], [0.0206, 0.0308, -0.0097], [-0.0074, -0.018, 0.0099], [0.008, 0.0011, 0.0046], [0.0133, 0.0232, 0.0124], [0.0001, -0.0451, 0.0098], [0.0005, 0.0108, -0.0034], [-0.0148, -0.0011, 0.0102], [-0.0176, -0.0079, 0.0923], [0.0265, -0.0172, -0.0622], [0.0085, 0.0122, -0.0365], [-0.0104, -0.005, -0.0088], [0.0016, 0.0092, -0.0127], [0.0199, 0.0057, 0.006], [-0.041, -0.0044, -0.0092], [0.0097, -0.0063, -0.0058], [-0.0049, -0.0128, -0.0209], [0.0048, -0.0165, 0.0092], [-0.0018, -0.0101, 0.0107], [-0.0001, 0.0024, -0.0022], [-0.015, -0.0057, -0.0212], [0.0008, 0.0359, -0.0059], [0.0034, -0.0039, -0.0115], [0.0022, -0.0038, -0.0011], [-0.0106, 0.0082, 0.0113], [-0.0016, 0.0034, 0.0045], [-0.0012, -0.0046, 0.0016], [0.0032, -0.0041, 0.026], [0.0082, -0.0016, -0.0067], [-0.0011, 0.0062, -0.0122], [0.0139, -0.0031, 0.0097]],
 "work": [[0.0016], [0.0003], [0.0011], [0.0003], [0.0002], [0.0005], [0.0013], [0.0], [0.0005], [0.0037], [0.0034], [0.0005], [0.0001], [0.0], [0.0004], [0.0011], [-0.0001], [0.0002], [0.0006], [0.0002], [0.0], [0.0013], [0.0007], [0.0003], [0.0001], [0.0004], [0.0001], [0.0001], [0.0013], [0.0002], [0.0001], [0.0004]]}

Sum of the work: 0.0206 hartree. Energy above the relaxed shape: 0.0208 hartree

**N#C[C@@H](Cl)CCCN**

{"atoms": ["N", "C", "C", "Cl", "C", "C", "C", "N", "H", "H", "H", "H", "H", "H", "H", "H", "H"],
 "positions": [[1.82, 4.625, 5.545], [1.469, 3.54, 3.638], [1.049, 2.422, 1.157], [2.988, 3.927, -1.063], [1.504, -0.411, 1.275], [1.14, -1.925, -1.152], [-1.371, -1.222, -2.371], [-3.409, -1.317, -0.583], [-0.918, 2.79, 0.655], [3.586, -0.74, 2.113], [0.267, -1.004, 2.704], [2.556, -1.267, -2.327], [1.174, -3.674, -0.911], [-1.488, 0.909, -3.094], [-1.67, -2.224, -4.114], [-5.246, -1.031, -1.413], [-3.677, -3.157, 0.078]],
 "displacements": [[0.031, 0.106, -0.09], [0.001, -0.1, -0.023], [0.008, -0.016, -0.054], [-0.028, -0.022, 0.027], [-0.033, -0.019, -0.066], [0.024, -0.182, 0.016], [0.032, -0.078, 0.049], [0.071, 0.101, 0.032], [-0.017, -0.003, 0.018], [0.127, -0.036, 0.107], [0.02, 0.125, -0.063], [-0.074, 0.011, 0.156], [-0.067, 0.101, -0.093], [-0.087, 0.099, -0.012], [-0.068, 0.11, -0.016], [-0.099, -0.033, 0.033], [-0.067, 0.078, 0.111]],
 "forces": [[-0.0071, -0.0235, -0.0336], [0.0093, 0.0291, 0.0369], [-0.0101, -0.0106, 0.0023], [0.0083, 0.0074, -0.0108], [0.061, -0.0091, 0.0155], [-0.0394, 0.1722, -0.0025], [-0.0073, 0.0607, -0.0259], [-0.0627, -0.031, 0.0084], [0.0022, -0.0008, -0.0021], [-0.0447, 0.0074, -0.0206], [-0.0187, -0.0142, 0.0214], [0.0311, 0.0024, -0.0313], [0.0103, -0.1549, 0.0265], [0.0156, -0.0407, 0.0151], [-0.0007, -0.0144, -0.0066], [0.0432, 0.0021, 0.0107], [0.0098, 0.0178, -0.0033]],
 "work": [[-0.0002], [0.0019], [0.0], [0.0003], [0.0014], [0.0162], [0.0031], [0.0037], [0.0], [0.0041], [0.0017], [0.0036], [0.0094], [0.0028], [0.0007], [0.002], [-0.0002]]}

Sum of the work: 0.0506 hartree. Energy above the relaxed shape: 0.0483 hartree

**O=C(CBr)/N=C\[N+](=O)[O-]**

{"atoms": ["O", "C", "C", "Br", "N", "C", "N", "O", "O", "H", "H", "H"],
 "positions": [[0.498, 4.107, -0.537], [1.171, 1.68, -0.529], [3.296, 0.575, 1.335], [3.146, -2.981, 1.678], [0.339, 0.175, -2.158], [-1.962, -0.894, -1.958], [-3.594, -1.132, 0.436], [-5.316, -2.076, 0.256], [-2.306, 0.46, 2.148], [3.004, 1.674, 2.997], [5.12, 1.243, 0.636], [-2.922, -2.417, -3.366]],
 "displacements": [[-0.24, 0.117, 0.13], [0.019, -0.083, 0.028], [0.145, -0.146, 0.134], [0.028, -0.089, -0.012], [0.243, 0.103, 0.174], [-0.056, 0.23, 0.092], [-0.15, -0.121, 0.115], [0.141, 0.05, 0.016], [0.267, 0.31, 0.04], [0.118, 0.067, -0.032], [0.123, 0.033, 0.189], [-0.159, -0.055, 0.064]],
 "forces": [[0.0415, -0.1109, 0.0036], [0.0389, 0.1712, 0.0997], [-0.0192, 0.041, -0.0361], [0.0033, -0.0037, 0.0052], [-0.1528, -0.1148, -0.0789], [0.0594, -0.0319, -0.0416], [0.3982, 0.2596, 0.0285], [-0.3239, -0.1736, 0.0055], [-0.0701, -0.0653, -0.0249], [-0.0064, -0.0053, 0.0204], [-0.0012, -0.0105, -0.0052], [0.0324, 0.0443, 0.0237]],
 "work": [[0.0112], [0.0053], [0.0068], [-0.0002], [0.0313], [0.0072], [0.0439], [0.0271], [0.02], [0.0009], [0.0007], [0.003]]}

Sum of the work: 0.1575 hartree. Energy above the relaxed shape: 0.1539 hartree

**C=C(CO/C=C\CCl)C(F)(F)F**

{"atoms": ["C", "C", "C", "O", "C", "C", "C", "Cl", "C", "F", "F", "F", "H", "H", "H", "H", "H", "H", "H", "H"],
 "positions": [[0.24, -0.515, 3.07], [2.331, 0.132, 1.693], [2.196, 1.546, -0.731], [-0.325, 1.617, -1.495], [-0.971, -0.792, -2.651], [-3.451, -1.309, -3.067], [-5.209, 0.472, -2.449], [-7.106, -0.32, 0.364], [4.804, -0.018, 2.891], [6.317, -1.845, 1.328], [5.102, -1.066, 5.193], [6.122, 1.898, 2.993], [-1.753, -0.382, 2.465], [0.534, -1.192, 4.969], [2.807, 3.527, -0.525], [3.695, 0.415, -1.856], [0.713, -1.891, -3.033], [-3.93, -2.706, -4.013], [-4.718, 2.522, -1.843], [-6.967, 0.48, -3.562]],
 "displacements": [[-0.042, 0.064, -0.124], [0.023, -0.041, -0.221], [-0.033, 0.076, -0.112], [-0.089, 0.083, 0.147], [0.037, -0.111, 0.044], [-0.008, -0.139, 0.047], [0.284, -0.115, -0.09], [-0.137, 0.138, -0.174], [-0.115, 0.21, -0.039], [0.061, -0.074, -0.094], [0.149, 0.158, -0.044], [-0.076, -0.066, -0.037], [-0.159, -0.081, 0.023], [0.058, 0.295, -0.04], [-0.018, 0.098, -0.097], [0.169, -0.123, 0.076], [0.232, 0.102, 0.171], [0.002, 0.24, -0.025], [0.065, 0.051, 0.141], [0.035, -0.186, 0.182]],
 "forces": [[0.0151, 0.0037, -0.0105], [-0.0547, 0.0125, 0.048], [0.0344, -0.0131, 0.0032], [-0.0049, -0.0497, -0.0405], [-0.0131, 0.0374, 0.0171], [0.1322, 0.0931, 0.0635], [-0.0957, 0.0965, 0.038], [0.0015, -0.0119, 0.022], [0.0344, -0.1219, -0.003], [-0.0272, 0.0304, 0.015], [-0.0298, -0.005, -0.0031], [0.0402, 0.0906, -0.0144], [0.0187, 0.0025, -0.0023], [0.0006, -0.0056, 0.0007], [0.0012, -0.0101, -0.0003], [-0.0301, 0.0251, -0.0073], [-0.0074, -0.0046, -0.0042], [-0.0412, -0.1357, -0.0818], [0.004, -0.0411, -0.0239], [0.0216, 0.007, -0.0163]],
 "work": [[-0.0005], [0.0062], [0.0012], [0.0048], [0.0019], [0.0055], [0.0208], [0.0028], [0.0147], [0.0027], [0.0025], [0.0043], [0.0016], [0.0008], [0.0005], [0.0044], [0.0015], [0.0153], [0.0026], [0.0018]]}

Sum of the work: 0.0955 hartree. Energy above the relaxed shape: 0.0943 hartree